Bond lengths and angles, calculated (gas phase, atoms numbered as in the SMILES, hydrogens last):

CO[C@@H](C=O)/C=C\O:

bond   length (Å)
C1-O2  1.418
O2-C3  1.417
C3-C4  1.523
C4=O5  1.204
C3-C6  1.498
C6=C7  1.339
C7-O8  1.348

angle     value (degrees)
C1-O2-C3  112.3
O2-C3-C4  109.7
O2-C3-C6  110.3
C4-C3-C6  107.3
C3-C4-O5  123.9
C3-C6-C7  126.9
C6-C7-O8  128.0

CO[C@@H](C=O)/C=C/Oc1ccccc1:

bond     length (Å)
C1-O2    1.413
O2-C3    1.413
C3-C4    1.521
C4=O5    1.204
C3-C6    1.495
C6=C7    1.330
C7-O8    1.363
O8-C9    1.377
C9:C10   1.389
C10:C11  1.392
C11:C12  1.388
C12:C13  1.393
C13:C14  1.387
C14:C9   1.390

angle        value (degrees)
C1-O2-C3     112.9
O2-C3-C4     105.3
O2-C3-C6     113.3
C4-C3-C6     110.6
C3-C4-O5     123.0
C3-C6-C7     121.5
C6-C7-O8     121.6
C7-O8-C9     116.5
O8-C9-C10    122.2
O8-C9-C14    116.7
C10-C9-C14   121.1
C9-C10-C11   119.0
C10-C11-C12  120.6
C11-C12-C13  119.6

CO[C@@H](C=O)/C=C/[N+](=O)[O-]:

bond    length (Å)
C1-O2   1.418
O2-C3   1.401
C3-C4   1.531
C4=O5   1.202
C3-C6   1.492
C6=C7   1.326
C7-N8   1.457
N8=O9   1.221
N8-O10  1.224

angle      value (degrees)
C1-O2-C3   111.9
O2-C3-C4   110.6
O2-C3-C6   110.0
C4-C3-C6   107.5
C3-C4-O5   123.5
C3-C6-C7   122.5
C6-C7-N8   120.0
C7-N8-O9   119.1
C7-N8-O10  115.6
O9-N8-O10  125.3

CO[C@@H](C=O)/C=C/c1ccncc1:

bond     length (Å)
C1-O2    1.416
O2-C3    1.403
C3-C4    1.526
C4=O5    1.204
C3-C6    1.497
C6=C7    1.336
C7-C8    1.467
C8:C9    1.397
C9:C10   1.386
C10:N11  1.338
N11:C12  1.334
C12:C13  1.390
C13:C8   1.394

angle        value (degrees)
C1-O2-C3     111.8
O2-C3-C4     110.2
O2-C3-C6     110.3
C4-C3-C6     106.8
C3-C4-O5     124.0
C3-C6-C7     123.6
C6-C7-C8     125.0
C7-C8-C9     123.6
C7-C8-C13    119.6
C9-C8-C13    116.8
C8-C9-C10    119.3
C9-C10-N11   124.1
C10-N11-C12  116.4
N11-C12-C13  123.8